Spider of single atoms of Mg and O, Mg23O16, computed

Start (Å):
Mg 2.42 0.08 -0.03
Mg 1.47 1.72 -0.01
Mg -0.58 2.08 -0.04
Mg -1.99 0.95 0.05
Mg -1.96 -0.81 -0.04
Mg -0.56 -2.25 0.01
Mg 1.45 -1.88 -0.01
O 4.20 1.65 1.00
O 5.82 2.40 1.70
O 7.10 3.20 0.09
O 8.45 3.69 -1.54
Mg 1.67 4.07 1.07
Mg 2.33 5.85 1.83
Mg 2.91 7.19 0.08
Mg 3.51 8.66 -1.48
O -1.79 3.99 1.07
O -2.48 5.96 1.83
O -2.98 7.08 0.06
O -3.61 8.48 -1.48
Mg -4.07 1.70 1.03
Mg -5.96 2.34 1.91
Mg -7.40 2.89 0.03
Mg -8.58 3.47 -1.53
O -4.16 -1.72 1.04
O -5.77 -2.43 1.76
O -7.19 -3.01 0.16
O -8.54 -3.58 -1.51
Mg -1.70 -4.10 1.12
Mg -2.37 -5.88 1.83
Mg -2.89 -7.26 0.20
Mg -3.51 -8.60 -1.60
O 1.68 -4.01 0.98
O 2.43 -5.68 1.85
O 3.07 -7.12 -0.00
O 3.52 -8.59 -1.56
Mg 4.16 -1.72 1.10
Mg 5.91 -2.37 1.89
Mg 7.26 -2.94 0.15
Mg 8.62 -3.43 -1.57

Relaxed: Mg11O6, Mg3O2, Mg2O, Mg3, 3 O2 (oxygen) and 5 other small pieces
Energy released: 8600 kJ/mol, ±2%

Heated to 2200 K, 1.5 ps at each temperature: Mg21O12, 2 O2 and 2 Mg